Bond strengths of CC(=O)OC1CC1c1ccc([N+](=O)[O-])cc1 (computed, isolated molecules, 298.15 K, some bonds left out, ±3 kJ/mol)

bond  radicals formed                                               bond dissociation enthalpy (kJ/mol)
C-C   [CH3] (methyl radical) + O=[C]OC1CC1c1ccc([N+](=O)[O-])cc1    400
C-O   CC([O])=O + O=[N+]([O-])c1ccc(C2[CH]C2)cc1                    401
C-H   CC(=O)OC1C[C]1c1ccc([N+](=O)[O-])cc1 + [H] (hydrogen atom)    405
C-H   [CH2]C(=O)OC1CC1c1ccc([N+](=O)[O-])cc1 + [H] (hydrogen atom)  412
C-H   CC(=O)O[C]1CC1c1ccc([N+](=O)[O-])cc1 + [H] (hydrogen atom)    445
C-H   CC(=O)OC1[CH]C1c1ccc([N+](=O)[O-])cc1 + [H] (hydrogen atom)   454
C-H   CC(=O)OC1CC1c1[c]cc([N+](=O)[O-])cc1 + [H] (hydrogen atom)    473
C-C   CC(=O)OC1[CH]C1 + O=[N+]([O-])c1cc[c]cc1                      478
C-H   CC(=O)OC1CC1c1c[c]c([N+](=O)[O-])cc1 + [H] (hydrogen atom)    482